# Conformers (computed, gas phase, atoms numbered as in the SMILES, hydrogens last, ±0.004 eV)

## CC(=O)C[N@@]1C[C@H]1C(F)F

conformer: shape, relative energy (eV)
1: C1-C2-C4-N5 -23°; C2-C4-N5-C6 -154°; C6-C7-C8-F9 149°, 0.000
2: C1-C2-C4-N5 34°; C2-C4-N5-C6 97°; C6-C7-C8-F9 -97°, 0.004
3: C1-C2-C4-N5 -83°; C2-C4-N5-C6 -159°; C6-C7-C8-F9 -109°, 0.014
4: C1-C2-C4-N5 -14°; C2-C4-N5-C6 -161°; C6-C7-C8-F9 15°, 0.028
5: C1-C2-C4-N5 163°; C2-C4-N5-C6 81°; C6-C7-C8-F9 133°, 0.039

## CN(C)c1cccc([Si](C)(C)CN)c1

1: C1-N2-C4-C5 -18°; C7-C8-Si9-C10 -22°; C8-Si9-C12-N13 54°; Si9-C12-N13-H32 -179°, 0.000
2: C1-N2-C4-C5 135°; C7-C8-Si9-C10 6°; C8-Si9-C12-N13 55°; Si9-C12-N13-H32 -177°, 0.032
3: C1-N2-C4-C5 -18°; C7-C8-Si9-C10 130°; C8-Si9-C12-N13 -174°; Si9-C12-N13-H32 66°, 0.043
4: C1-N2-C4-C5 162°; C7-C8-Si9-C10 10°; C8-Si9-C12-N13 -173°; Si9-C12-N13-H32 65°, 0.044
5: C1-N2-C4-C5 -20°; C7-C8-Si9-C10 140°; C8-Si9-C12-N13 177°; Si9-C12-N13-H32 178°, 0.044

## C[C@@H](CO)c1c(C(F)(F)F)cc(F)c2ncc(N)cc12

1: C1-C2-C3-O4 -61°; C2-C3-O4-H27 -68°; C1-C2-C5-C6 117°; C5-C6-C7-F8 -61°; C16-C17-N18-H30 160°, 0.000
2: C1-C2-C3-O4 66°; C2-C3-O4-H27 77°; C1-C2-C5-C6 130°; C5-C6-C7-F8 -65°; C16-C17-N18-H30 28°, 0.026
3: C1-C2-C3-O4 15°; C2-C3-O4-H27 -176°; C1-C2-C5-C6 107°; C5-C6-C7-F8 61°; C16-C17-N18-H30 -161°, 0.042
4: C1-C2-C3-O4 -60°; C2-C3-O4-H27 70°; C1-C2-C5-C6 117°; C5-C6-C7-F8 -62°; C16-C17-N18-H30 26°, 0.052
5: C1-C2-C3-O4 -62°; C2-C3-O4-H27 75°; C1-C2-C5-C6 -39°; C5-C6-C7-F8 79°; C16-C17-N18-H30 27°, 0.115

## OC[C@@H]1[C@@H]2C=CC=C[C@@H]21

1: H10-O1-C2-C3 -67°; O1-C2-C3-C4 147°, 0.000
2: H10-O1-C2-C3 173°; O1-C2-C3-C4 -85°, 0.048
3: H10-O1-C2-C3 62°; O1-C2-C3-C4 154°, 0.059

## OC[C@H]1[C@@H]2C=CC=C[C@@H]21

1: H10-O1-C2-C3 -50°; O1-C2-C3-C4 83°, 0.000
2: H10-O1-C2-C3 -174°; O1-C2-C3-C4 -151°, 0.038
3: H10-O1-C2-C3 77°; O1-C2-C3-C4 -36°, 0.055

## C=C(C)/C(O)=C\C(=O)COc1ccccc1

1: C1-C2-C4-O5 56°; C2-C4-O5-H22 2°; C4-C6-C7-O8 10°; C6-C7-C9-O10 30°; C7-C9-O10-C11 68°, 0.000
2: C1-C2-C4-O5 61°; C2-C4-O5-H22 1°; C4-C6-C7-O8 6°; C6-C7-C9-O10 26°; C7-C9-O10-C11 71°, 0.001
3: C1-C2-C4-O5 -66°; C2-C4-O5-H22 2°; C4-C6-C7-O8 2°; C6-C7-C9-O10 24°; C7-C9-O10-C11 71°, 0.008
4: C1-C2-C4-O5 62°; C2-C4-O5-H22 0°; C4-C6-C7-O8 4°; C6-C7-C9-O10 8°; C7-C9-O10-C11 180°, 0.045